Bond strengths, calculated (gas phase, 298.15 K, some bonds left out, from a machine-learned potential, ±0.5 kcal/mol)

COC(=O)c1cnccc1C:

bond  radicals formed             bond dissociation enthalpy (kcal/mol)
C-O   [CH3] + Cc1ccncc1C([O])=O   87.5
C-H   [CH2]c1ccncc1C(=O)OC + [H]  91.2
C-O   C[O] + Cc1ccncc1[C]=O       99.3
C-C   COC(=O)c1[c]ccnc1 + [CH3]   103.6
C-C   CO[C]=O + Cc1[c]cncc1       106.3
C-H   COC(=O)c1cn[c]cc1C + [H]    107.6
C-H   COC(=O)c1[c]nccc1C + [H]    107.8
C-H   COC(=O)c1cnc[c]c1C + [H]    113.4

CC=CC(=O)N=[N+]=[N-]:

bond  radicals formed                 bond dissociation enthalpy (kcal/mol)
C-N   CC=C[C]=O + [N]=[N+]=[N-]       77.9
C-H   [CH2]C=CC(=O)N=[N+]=[N-] + [H]  85.4
C-C   [CH]=CC + [N-]=[N+]=N[C]=O      103.5
C-C   [CH3] + [CH]=CC(=O)N=[N+]=[N-]  103.9
C-H   C[C]=CC(=O)N=[N+]=[N-] + [H]    108.5
C-H   CC=[C]C(=O)N=[N+]=[N-] + [H]    113.3

CN=NC[Si](C)(C)C:

bond  radicals formed             bond dissociation enthalpy (kcal/mol)
C-N   CN=[N] + [CH2][Si](C)(C)C   51.8
C-N   [CH3] + C[Si](C)(C)CN=[N]   53.2
C-Si  [CH2]N=NC + C[Si](C)C       78.9
C-H   [CH2]N=NC[Si](C)(C)C + [H]  87.3
C-H   CN=N[CH][Si](C)(C)C + [H]   88.2
C-Si  CN=NC[Si](C)C + [CH3]       92.6
C-H   [CH2][Si](C)(C)CN=NC + [H]  101.5

COC(=O)CC#CCC(N)=O:

bond  radicals formed               bond dissociation enthalpy (kcal/mol)
C-C   [CH2]C#CCC(=O)OC + N[C]=O     80.0
C-C   CO[C]=O + [CH2]C#CCC(N)=O     83.4
C-H   COC(=O)[CH]C#CCC(N)=O + [H]   85.1
C-H   COC(=O)CC#C[CH]C(N)=O + [H]   86.8
C-O   [CH3] + NC(=O)CC#CCC([O])=O   89.7
C-H   [CH2]OC(=O)CC#CCC(N)=O + [H]  100.1
C-O   C[O] + NC(=O)CC#CC[C]=O       101.7
C-N   COC(=O)CC#CC[C]=O + [NH2]     104.5
N-H   COC(=O)CC#CCC([NH])=O + [H]   116.0
C-C   [CH2]C(=O)OC + [C]#CCC(N)=O   122.2
C-C   [C]#CCC(=O)OC + [CH2]C(N)=O   125.9

C=CCC#CCS(C)(=O)=O:

bond  radicals formed               bond dissociation enthalpy (kcal/mol)
C-S   [CH2]C#CCC=C + C[S](=O)=O     60.1
C-S   C=CCC#CC[S](=O)=O + [CH3]     72.9
C-H   C=C[CH]C#CCS(C)(=O)=O + [H]   79.0
C-C   [CH]=C + [CH2]C#CCS(C)(=O)=O  90.2
C-H   C=CCC#C[CH]S(C)(=O)=O + [H]   90.5
C-H   [CH2]S(=O)(=O)CC#CCC=C + [H]  104.8
C-H   C=[C]CC#CCS(C)(=O)=O + [H]    109.2
C-H   [CH]=CCC#CCS(C)(=O)=O + [H]   111.7
C-C   [CH2]C=C + [C]#CCS(C)(=O)=O   112.4
C-C   [C]#CCC=C + [CH2]S(C)(=O)=O   127.0

O=C(Cl)Cc1ccc(C(F)(F)F)cc1:

bond  radicals formed                      bond dissociation enthalpy (kcal/mol)
C-C   O=[C]Cl + [CH2]c1ccc(C(F)(F)F)cc1    73.1
C-Cl  O=[C]Cc1ccc(C(F)(F)F)cc1 + [Cl]      83.9
C-H   O=C(Cl)[CH]c1ccc(C(F)(F)F)cc1 + [H]  84.1
C-C   [CH2]C(=O)Cl + FC(F)(F)c1cc[c]cc1    97.5
C-C   O=C(Cl)Cc1cc[c]cc1 + F[C](F)F        110.3
C-H   O=C(Cl)Cc1[c]cc(C(F)(F)F)cc1 + [H]   113.5
C-H   O=C(Cl)Cc1c[c]c(C(F)(F)F)cc1 + [H]   114.4
C-F   O=C(Cl)Cc1ccc([C](F)F)cc1 + [F]      118.7

C=CCC=Cc1cccc(C)c1:

bond  radicals formed               bond dissociation enthalpy (kcal/mol)
C-H   C=C[CH]C=Cc1cccc(C)c1 + [H]   72.2
C-C   [CH]=C + [CH2]C=Cc1cccc(C)c1  81.3
C-C   [CH2]C=C + [CH]=Cc1cccc(C)c1  86.2
C-H   [CH2]c1cccc(C=CCC=C)c1 + [H]  89.5
C-C   C=CCC=Cc1c[c]ccc1 + [CH3]     103.0
C-H   C=CCC=[C]c1cccc(C)c1 + [H]    104.1
C-H   C=[C]CC=Cc1cccc(C)c1 + [H]    108.0
C-H   C=CC[C]=Cc1cccc(C)c1 + [H]    108.5
C-H   [CH]=CCC=Cc1cccc(C)c1 + [H]   111.2
C-H   C=CCC=Cc1[c]c(C)ccc1 + [H]    111.9
C-H   C=CCC=Cc1[c]ccc(C)c1 + [H]    112.3
C-H   C=CCC=Cc1c[c]cc(C)c1 + [H]    112.4
C-H   C=CCC=Cc1cc[c]c(C)c1 + [H]    112.8
C-C   [CH]=CCC=C + Cc1c[c]ccc1      116.6

O=CC1CCN(Br)C1:

bond  radicals formed          bond dissociation enthalpy (kcal/mol)
Br-N  O=CC1CC[N]C1 + [Br]      44.7
C-C   [CH]=O + BrN1C[CH]CC1    80.6
C-H   O=C[C]1CCN(Br)C1 + [H]   87.3
C-H   O=[C]C1CCN(Br)C1 + [H]   89.5
C-H   O=CC1[CH]CN(Br)C1 + [H]  98.5